Computed reaction energies (gas phase, 298.15 K, machine-learned potential, ±2 kJ/mol)

reaction: type | heat of reaction (kJ/mol) | Gibbs energy of reaction (kJ/mol) | log10 K
- CNC(=O)CF + methane, C → CCF + CNC=O: exchange of groups with methane | 29.2 | 20.7 | -3.6
- CNC(=O)CF + chlorine, ClCl → CNC(=O)C(F)Cl + hydrogen chloride, Cl: chlorination of a saturated carbon | -112.7 | -110.6 | 19.4
- CNC(=O)CF + chlorine, ClCl → O=C(CF)NCCl + hydrogen chloride, Cl: chlorination of a saturated carbon | -120.9 | -117.0 | 20.5
- CNC(=O)CF + methane, C → fluoromethane, CF + N-methylacetamide, CNC(C)=O: exchange of groups with methane | 20.1 | 11.8 | -2.1
- CNC(=O)CF + water, O → methylamine, CN + O=C(O)CF: hydrolysis of the C(=O)-N bond | 45.3 | 42.8 | -7.5